# Electron affinities of radicals (calculated, isolated molecules, 298.15 K, machine-learned potential, ±0.5 kcal/mol)

radical: anion, electron affinity (kcal/mol)
[NH]CC1CCCCC1Br: [NH-]CC1CCCCC1Br, 23.6